**Conformers (computed, gas phase, atoms numbered as in the SMILES, hydrogens last, from a machine-learned potential, ±0.004 eV)**

CN(C)C/C=C/C(=O)CN(C)C

conformer	shape	energy above the lowest (eV)
1	C1-N2-C4-C5 65°; N2-C4-C5-C6 -133°; C5-C6-C7-O8 174°; C6-C7-C9-N10 -57°; C7-C9-N10-C11 -63°	0.000
2	C1-N2-C4-C5 66°; N2-C4-C5-C6 -130°; C5-C6-C7-O8 1°; C6-C7-C9-N10 -42°; C7-C9-N10-C11 -68°	0.004
3	C1-N2-C4-C5 75°; N2-C4-C5-C6 12°; C5-C6-C7-O8 -6°; C6-C7-C9-N10 -46°; C7-C9-N10-C11 -68°	0.006
4	C1-N2-C4-C5 69°; N2-C4-C5-C6 -128°; C5-C6-C7-O8 -177°; C6-C7-C9-N10 59°; C7-C9-N10-C11 63°	0.010
5	C1-N2-C4-C5 69°; N2-C4-C5-C6 -128°; C5-C6-C7-O8 -179°; C6-C7-C9-N10 -180°; C7-C9-N10-C11 65°	0.050

COc1cncc(C(N)=O)c1

conformer	shape	energy above the lowest (eV)
1	C1-O2-C3-C4 -179°; C6-C7-C8-N9 -17°; C7-C8-N9-H17 -20°	0.000
2	C1-O2-C3-C4 0°; C6-C7-C8-N9 -19°; C7-C8-N9-H17 -20°	0.042
3	C1-O2-C3-C4 1°; C6-C7-C8-N9 161°; C7-C8-N9-H17 -171°	0.071
4	C1-O2-C3-C4 -180°; C6-C7-C8-N9 -157°; C7-C8-N9-H17 25°	0.082

CCOC(=O)CO

conformer	shape	energy above the lowest (eV)
1	C1-C2-O3-C4 178°; C2-O3-C4-O5 0°; O3-C4-C6-O7 179°; C4-C6-O7-H15 2°; hydrogen bond O7-H···O5 2.07 Å	0.000
2	C1-C2-O3-C4 83°; C2-O3-C4-O5 1°; O3-C4-C6-O7 -180°; C4-C6-O7-H15 0°; hydrogen bond O7-H···O5 2.07 Å	0.003
3	C1-C2-O3-C4 179°; C2-O3-C4-O5 -1°; O3-C4-C6-O7 -22°; C4-C6-O7-H15 36°	0.112
4	C1-C2-O3-C4 82°; C2-O3-C4-O5 0°; O3-C4-C6-O7 -19°; C4-C6-O7-H15 33°	0.114